# Computed torsional profiles (gas phase, the rest relaxed at each angle, atoms numbered as in the SMILES, hydrogens last, machine-learned potential, ±0.1 kcal/mol)

## O=[N+]([O-])c1ccc([C@@H]2CO2)cc1

| C6-C7-C8-C9 angle (degrees) | relative energy (kcal/mol) |
| --- | --- |
| -150 | 0.5 |
| -120 | 0.0 |
| -90 | 1.1 |
| -60 | 2.3 |
| -30 | 2.7 |
| 0 | 2.2 |
| 30 | 0.5 |
| 60 | 0.0 |
| 90 | 1.1 |
| 120 | 2.3 |
| 150 | 2.7 |
| 180 | 2.2 |

## Sc1ccno1

| H7-S1-C2-C3 angle (degrees) | relative energy (kcal/mol) |
| --- | --- |
| -150 | 0.0 |
| -120 | 0.3 |
| -90 | 0.8 |
| -60 | 1.2 |
| -30 | 1.0 |
| 0 | 0.7 |
| 30 | 1.0 |
| 60 | 1.2 |
| 90 | 0.8 |
| 120 | 0.3 |
| 150 | 0.0 |
| 180 | 0.0 |

## C#CCC(=O)C=C

| C2-C3-C4-O5 angle (degrees) | relative energy (kcal/mol) |
| --- | --- |
| -150 | 0.2 |
| -120 | 0.1 |
| -90 | 1.3 |
| -60 | 2.5 |
| -30 | 1.8 |
| 0 | 1.0 |
| 30 | 1.8 |
| 60 | 2.5 |
| 90 | 1.3 |
| 120 | 0.1 |
| 150 | 0.2 |
| 180 | 0.6 |

## C#CCC1=NOCC1

| C2-C3-C4-N5 angle (degrees) | relative energy (kcal/mol) |
| --- | --- |
| -150 | 0.5 |
| -120 | 0.0 |
| -90 | 1.5 |
| -60 | 3.5 |
| -30 | 2.9 |
| 0 | 2.2 |
| 30 | 2.9 |
| 60 | 3.5 |
| 90 | 1.5 |
| 120 | 0.0 |
| 150 | 0.5 |
| 180 | 1.7 |

## N[C@@H]1CC(=O)NC1=O

| H9-N1-C2-C3 angle (degrees) | relative energy (kcal/mol) |
| --- | --- |
| -150 | 2.7 |
| -120 | 4.4 |
| -90 | 3.8 |
| -60 | 3.2 |
| -30 | 3.6 |
| 0 | 3.0 |
| 30 | 1.1 |
| 60 | 0.0 |
| 90 | 0.8 |
| 120 | 1.2 |
| 150 | 0.1 |
| 180 | 0.5 |

## c1coc(-c2ccc(-c3ccncc3)cc2)c1

| O3-C4-C5-C6 angle (degrees) | relative energy (kcal/mol) |
| --- | --- |
| -150 | 0.7 |
| -120 | 3.0 |
| -90 | 4.6 |
| -60 | 2.9 |
| -30 | 0.6 |
| 0 | 0.0 |
| 30 | 0.6 |
| 60 | 2.9 |
| 90 | 4.6 |
| 120 | 3.0 |
| 150 | 0.7 |
| 180 | 0.0 |